Computed isomers (isolated molecules, 298.15 K):

C10H15NO (±0.9 kJ/mol):

{"isomer": "CC(C)[C@@H]1CCC(=O)[C@@H](C#N)C1", "delta_h_relative_to_the_lowest_isomer_listed_kj_per_mol": 0}
{"isomer": "CC(C)[C@@H]1CCC(=O)[C@H](C#N)C1", "delta_h_relative_to_the_lowest_isomer_listed_kj_per_mol": 4}

C10H17BrN2O2 (±1 kJ/mol):

{"isomer": "CC(=O)N[C@@]1(Br)NCO[C@@H]2CCCC[C@@H]21", "delta_h_relative_to_the_lowest_isomer_listed_kj_per_mol": 27}
{"isomer": "CC(=O)N[C@@]1(Br)NCO[C@H]2CCCC[C@H]21", "delta_h_relative_to_the_lowest_isomer_listed_kj_per_mol": 40}
{"isomer": "CC(=O)N[C@@]1(Br)NCO[C@H]2CCCC[C@@H]21", "delta_h_relative_to_the_lowest_isomer_listed_kj_per_mol": 0}
{"isomer": "CC(=O)N[C@@]1(Br)NCO[C@@H]2CCCC[C@H]21", "delta_h_relative_to_the_lowest_isomer_listed_kj_per_mol": 23}

C9H17NS (±0.9 kJ/mol):

{"isomer": "C1CC[C@@H]2CNCS[C@@H]2CC1", "delta_h_relative_to_the_lowest_isomer_listed_kj_per_mol": 11}
{"isomer": "C1CC[C@@H]2CNCS[C@H]2CC1", "delta_h_relative_to_the_lowest_isomer_listed_kj_per_mol": 0}

C9H15NO4 (±3 kJ/mol):

{"isomer": "CC(=O)OC1CCN(OC(C)=O)CC1", "delta_h_relative_to_the_lowest_isomer_listed_kj_per_mol": 125}
{"isomer": "COC(=O)C1CCN(C(=O)OC)CC1", "delta_h_relative_to_the_lowest_isomer_listed_kj_per_mol": 0}

C12H19NO2S2 (±3 kJ/mol):

{"isomer": "CSc1cccc(S(=O)(=O)NCC(C)(C)C)c1", "delta_h_relative_to_the_lowest_isomer_listed_kj_per_mol": 50}
{"isomer": "O=C(N[C@@H]1CC[C@@H]2OCS[C@@H]21)[C@H]1CCCCS1", "delta_h_relative_to_the_lowest_isomer_listed_kj_per_mol": 0}
{"isomer": "CSCNS(=O)(=O)c1cccc(C(C)(C)C)c1", "delta_h_relative_to_the_lowest_isomer_listed_kj_per_mol": 59}

C4H6O2S (±0.7 kJ/mol):

{"isomer": "O=C(/C=C\\O)CS", "delta_h_relative_to_the_lowest_isomer_listed_kj_per_mol": 0}
{"isomer": "O=C(/C=C/O)CS", "delta_h_relative_to_the_lowest_isomer_listed_kj_per_mol": 32}

C11H13BrOS (±1 kJ/mol):

{"isomer": "Br[C@@H]1CC[C@H](Oc2ccccc2)CS1", "delta_h_relative_to_the_lowest_isomer_listed_kj_per_mol": 0}
{"isomer": "Br[C@@H]1CC[C@@H](Oc2ccccc2)CS1", "delta_h_relative_to_the_lowest_isomer_listed_kj_per_mol": 7}

C3H6O3 (±0.7 kJ/mol):

{"isomer": "[O-]/[O+]=C\\CCO", "delta_h_relative_to_the_lowest_isomer_listed_kj_per_mol": 0}
{"isomer": "[O-]/[O+]=C/CCO", "delta_h_relative_to_the_lowest_isomer_listed_kj_per_mol": 15}